**Calculated conformers (gas phase, atoms numbered as in the SMILES, hydrogens last, ±0.4 kJ/mol)**

CC(=O)N/C=C(/F)C1CC1:

conformer: shape | relative energy (kJ/mol)
1: C1-C2-N4-C5 179°; C2-N4-C5-C6 178°; C5-C6-C8-C9 -119° | 0.00
2: C1-C2-N4-C5 -1°; C2-N4-C5-C6 -174°; C5-C6-C8-C9 118° | 6.14
3: C1-C2-N4-C5 178°; C2-N4-C5-C6 -179°; C5-C6-C8-C9 36° | 16.21
4: C1-C2-N4-C5 0°; C2-N4-C5-C6 180°; C5-C6-C8-C9 -36° | 21.56

CC(=O)O[C@H](C[S@@](C)=O)N(C)C:

1: C1-C2-O4-C5 178°; C2-O4-C5-C6 -106°; O4-C5-C6-S7 62°; C5-C6-S7-C8 70°; O4-C5-N10-C11 61° | 0.00
2: C1-C2-O4-C5 170°; C2-O4-C5-C6 -106°; O4-C5-C6-S7 68°; C5-C6-S7-C8 175°; O4-C5-N10-C11 58° | 1.23
3: C1-C2-O4-C5 -177°; C2-O4-C5-C6 -84°; O4-C5-C6-S7 -175°; C5-C6-S7-C8 -38°; O4-C5-N10-C11 66° | 3.12
4: C1-C2-O4-C5 -178°; C2-O4-C5-C6 -86°; O4-C5-C6-S7 169°; C5-C6-S7-C8 87°; O4-C5-N10-C11 56° | 3.38

FC(F)(F)c1ccc2ccc(C3CC3)nc2c1:

1: F1-C2-C5-C6 -63°; C10-C11-C12-C13 146° | 0.00
2: F1-C2-C5-C6 -47°; C10-C11-C12-C13 -35° | 6.54

C=CCBC(=O)OC:

1: C1-C2-C3-B4 -63°; C2-C3-B4-C5 -84°; C3-B4-C5-O6 28°; B4-C5-O7-C8 177° | 0.00
2: C1-C2-C3-B4 -70°; C2-C3-B4-C5 106°; C3-B4-C5-O6 -16°; B4-C5-O7-C8 -176° | 1.94
3: C1-C2-C3-B4 -71°; C2-C3-B4-C5 -89°; C3-B4-C5-O6 -111°; B4-C5-O7-C8 -178° | 3.18

C=C[C@H](CC(=O)O)C[C@H](C=C)c1ccncc1:

1: C1-C2-C3-C4 -121°; C2-C3-C4-C5 170°; C3-C4-C5-O6 -15°; C4-C5-O7-H24 178°; C2-C3-C8-C9 -63° | 0.00
2: C1-C2-C3-C4 -116°; C2-C3-C4-C5 -67°; C3-C4-C5-O6 4°; C4-C5-O7-H24 -179°; C2-C3-C8-C9 177° | 5.31
3: C1-C2-C3-C4 -118°; C2-C3-C4-C5 -70°; C3-C4-C5-O6 20°; C4-C5-O7-H24 -178°; C2-C3-C8-C9 -180° | 6.87
4: C1-C2-C3-C4 10°; C2-C3-C4-C5 157°; C3-C4-C5-O6 118°; C4-C5-O7-H24 177°; C2-C3-C8-C9 -175° | 8.57
5: C1-C2-C3-C4 -117°; C2-C3-C4-C5 -77°; C3-C4-C5-O6 -104°; C4-C5-O7-H24 -179°; C2-C3-C8-C9 -67° | 9.23

C=C[C@H](O)[C@@H](O)C[Si](C)(C)C:

1: C1-C2-C3-O4 -120°; C2-C3-O4-H16 61°; C2-C3-C5-O6 175°; C3-C5-O6-H18 -46°; C3-C5-C7-Si8 -173°; hydrogen bond O6-H···O4 2.14 Å | 0.00
2: C1-C2-C3-O4 -4°; C2-C3-O4-H16 -50°; C2-C3-C5-O6 178°; C3-C5-O6-H18 -39°; C3-C5-C7-Si8 -170°; hydrogen bond O6-H···O4 2.15 Å | 4.10
3: C1-C2-C3-O4 -120°; C2-C3-O4-H16 60°; C2-C3-C5-O6 175°; C3-C5-O6-H18 -48°; C3-C5-C7-Si8 -82°; hydrogen bond O6-H···O4 2.15 Å | 4.96
4: C1-C2-C3-O4 8°; C2-C3-O4-H16 -85°; C2-C3-C5-O6 68°; C3-C5-O6-H18 -59°; C3-C5-C7-Si8 74°; hydrogen bond O4-H···O6 2.21 Å | 6.83
5: C1-C2-C3-O4 13°; C2-C3-O4-H16 61°; C2-C3-C5-O6 179°; C3-C5-O6-H18 -49°; C3-C5-C7-Si8 -58°; hydrogen bond O6-H···O4 2.20 Å | 8.95